Proton affinities, computed (isolated molecules, 298.15 K, machine-learned potential, ±1.9 kJ/mol):

CC(C)C1NCCCN1:

{"ion_formed": "CC(C)C1NCCC[NH2+]1", "atom": "N", "proton_affinity_kj_per_mol": 970.9}

NCC=NC(=O)CCF:

{"ion_formed": "NCC=[NH+]C(=O)CCF", "atom": "N", "proton_affinity_kj_per_mol": 930.4}
{"ion_formed": "[NH3+]CC=NC(=O)CCF", "atom": "N", "proton_affinity_kj_per_mol": 918.2}
{"ion_formed": "NCC=NC(=[OH+])CCF", "atom": "O", "proton_affinity_kj_per_mol": 896.2}

COC(=O)CC(O)C#N:

{"ion_formed": "COC(=[OH+])CC(O)C#N", "atom": "O", "proton_affinity_kj_per_mol": 824.0}
{"ion_formed": "COC(=O)CC(O)C#[NH+]", "atom": "N", "proton_affinity_kj_per_mol": 796.2}
{"ion_formed": "C[OH+]C(=O)CC(O)C#N", "atom": "O", "proton_affinity_kj_per_mol": 752.5}

OC1CCCCC1Br:

{"ion_formed": "[OH2+]C1CCCCC1Br", "atom": "O", "proton_affinity_kj_per_mol": 799.8}

FCN1C=CCC1:

{"ion_formed": "FC[NH+]1C=CCC1", "atom": "N", "proton_affinity_kj_per_mol": 888.7}

C=Cc1coc(F)n1:

{"ion_formed": "C=Cc1coc(F)[nH+]1", "atom": "N", "proton_affinity_kj_per_mol": 850.6}

N#CCC1C=C1C(F)F:

{"ion_formed": "[NH+]#CCC1C=C1C(F)F", "atom": "N", "proton_affinity_kj_per_mol": 808.4}

CCCC=CO:

{"ion_formed": "CCCC=C[OH2+]", "atom": "O", "proton_affinity_kj_per_mol": 748.5}

CC(=O)CC1C=CC1:

{"ion_formed": "CC(=[OH+])CC1C=CC1", "atom": "O", "proton_affinity_kj_per_mol": 836.0}

N#CCC(N)CC#N:

{"ion_formed": "N#CCC([NH3+])CC#N", "atom": "N", "proton_affinity_kj_per_mol": 850.2}
{"ion_formed": "N#CCC(N)CC#[NH+]", "atom": "N", "proton_affinity_kj_per_mol": 794.9}